## Computed enthalpies of isomers (gas phase, 298.15 K)

### C11H24N4O2SSi (±0.3 kcal/mol)

| isomer | ΔH relative to the lowest isomer listed (kcal/mol) |
| --- | --- |
| CNc1nsnc1OC[C@@H]([C@](C)(O)NC)[Si](C)(C)C | 0.0 |
| CNc1nsnc1OC[C@@H]([C@@](C)(O)NC)[Si](C)(C)C | 0.3 |

### C10H12O3 (±0.6 kcal/mol)

| isomer | ΔH relative to the lowest isomer listed (kcal/mol) |
| --- | --- |
| Cc1ccc([C@@H](O)C(=O)CO)cc1 | 0.0 |
| O=C(Cc1ccccc1)[C@@H](O)CO | 0.0 |
| O=C(CO)[C@@H](O)Cc1ccccc1 | 1.4 |
| Cc1ccc([C@@H](O)[C@@H](O)C=O)cc1 | 2.2 |
| O=C[C@@H](O)[C@H](O)Cc1ccccc1 | 2.8 |
| COc1ccc([C@@H](O)C(C)=O)cc1 | 6.7 |
| COCC(=O)[C@@H](O)c1ccccc1 | 14.3 |
| CC[C@@H](O)/C=C\C(=O)c1ccco1 | 25.6 |
| C=CC[C@@H](O)C(=O)Cc1ccco1 | 27.8 |
| C#CC[C@@H](O)/C=C/C(=O)CC(C)=O | 51.8 |
| C#CCC(=O)/C=C/[C@@H](O)CC(C)=O | 52.0 |
| CC#C[C@@H](O)/C=C/C(=O)CC(C)=O | 52.6 |

### C18H26NO3PS (±0.3 kcal/mol)

| isomer | ΔH relative to the lowest isomer listed (kcal/mol) |
| --- | --- |
| CO[C@@]12CCCCS[C@@]1(NC(=O)c1ccc(P(C)C)cc1)OCC2 | 0.0 |
| CO[C@@]12CCCCS[C@]1(NC(=O)c1ccc(P(C)C)cc1)OCC2 | 0.2 |

### C11H22O (±0.2 kcal/mol)

| isomer | ΔH relative to the lowest isomer listed (kcal/mol) |
| --- | --- |
| CC(C)(C)/C=C/[C@@H](O)C(C)(C)C | 0.0 |
| CC(C)(C)/C=C\[C@@H](O)C(C)(C)C | 4.8 |

### C11H14OSi (±0.6 kcal/mol)

| isomer | ΔH relative to the lowest isomer listed (kcal/mol) |
| --- | --- |
| Cc1ccc(/C=C/[C@@H]([SiH3])C=O)cc1 | 0.0 |
| [SiH3][C@@H]1CCC=C1Oc1ccccc1 | 5.1 |

### C10H17NS (±0.2 kcal/mol)

| isomer | ΔH relative to the lowest isomer listed (kcal/mol) |
| --- | --- |
| C1CN[C@@]23CCSC[C@@H]2C[C@H]3C1 | 0.0 |
| C1CN[C@@]23CCSC[C@H]2C[C@H]3C1 | 2.9 |
| C1CN[C@@]23CCSC[C@@H]2C[C@@H]3C1 | 9.7 |
| C1CN[C@@]23CCSC[C@H]2C[C@@H]3C1 | 37.1 |

### C12H22F3N7O2 (±0.3 kcal/mol)

| isomer | ΔH relative to the lowest isomer listed (kcal/mol) |
| --- | --- |
| CCO[C@@H](N(c1nnn[nH]1)[C@H](N)CO[C@H]1CCCNC1)C(F)(F)F | 0.0 |
| CCO[C@@H](N(c1nnn[nH]1)[C@@H](N)CO[C@@H]1CCCNC1)C(F)(F)F | 0.2 |
| CCO[C@@H](N(c1nnn[nH]1)[C@H](N)CO[C@@H]1CCCNC1)C(F)(F)F | 0.3 |
| CCO[C@@H](N(c1nnn[nH]1)[C@@H](N)CO[C@H]1CCCNC1)C(F)(F)F | 1.9 |

### C6H6N4O (±0.5 kcal/mol)

| isomer | ΔH relative to the lowest isomer listed (kcal/mol) |
| --- | --- |
| CCC(=O)n1ncnc1C#N | 0.0 |
| CCOc1cnc(C#N)nn1 | 27.7 |
| C#Cc1nn(C)nc1C(N)=O | 30.2 |
| ONc1ccc2[nH]nnc2c1 | 40.3 |
| CO/C=C\n1cc(C#N)nn1 | 42.4 |